# Bonds broken and formed (calculated, gas phase, 298.15 K, bond dissociation enthalpies in kJ/mol, ±3 kJ/mol)

COC(=O)C(N)C(=O)OCS(C)(=O)=O + OO → CS(=O)(=O)COC(=O)O + COC(=O)C(N)O
Broken: C-C in COC(=O)C(N)C(=O)OCS(C)(=O)=O 311, O-O in OO 210
Formed: C-O in CS(=O)(=O)COC(=O)O 470, C-O in COC(=O)C(N)O 336
ΔH = 521 - 806 = -285 kJ/mol

COC(=O)C(N)C(=O)OC[N+](=O)[O-] + F → COC(=O)C(N)C(=O)OCF + O=[NH+][O-]
Broken: C-N in COC(=O)C(N)C(=O)OC[N+](=O)[O-] 245, F-H in F 570
Formed: C-F in COC(=O)C(N)C(=O)OCF 481, N-H in O=[NH+][O-] 294
ΔH = 815 - 775 = 40 kJ/mol